# Bond dissociation enthalpies of C#CC(C)(C)CF, calculated (gas phase, 298.15 K, from a machine-learned potential, ±0.4 kcal/mol)

bond	radicals formed	bond dissociation enthalpy (kcal/mol)
C-H	[C]#CC(C)(C)CF + hydrogen atom ([H])	133.2
C-C	[C]#C + C[C](C)CF	122.2
C-F	C#CC([CH2])(C)C + fluorine atom ([F])	114.4
C-H	C#CC([CH2])(C)CF + hydrogen atom ([H])	103.4
C-H	C#CC(C)(C)[CH]F + hydrogen atom ([H])	101.3
C-C	C#C[C](C)C + [CH2]F	78.8
C-C	C#C[C](C)CF + methyl radical ([CH3])	78.4